# Computed conformers (gas phase, atoms numbered as in the SMILES, hydrogens last, from a machine-learned potential, ±0.1 kcal/mol)

## C#CC[P@](C)c1[nH]ncc1OC(F)(F)F

conformer: shape, relative energy (kcal/mol)
1: C2-C3-P4-C5 43°; C3-P4-C6-N7 38°; C9-C10-O11-C12 88°; C10-O11-C12-F13 -62°, 0.00
2: C2-C3-P4-C5 170°; C3-P4-C6-N7 -124°; C9-C10-O11-C12 -63°; C10-O11-C12-F13 -176°, 1.25
3: C2-C3-P4-C5 -69°; C3-P4-C6-N7 -127°; C9-C10-O11-C12 -23°; C10-O11-C12-F13 -175°, 1.64
4: C2-C3-P4-C5 170°; C3-P4-C6-N7 -126°; C9-C10-O11-C12 -3°; C10-O11-C12-F13 -60°, 1.80

## OB(O)c1sncc1Sc1nc[nH]c1C(F)F

1: H18-O1-B2-O3 175°; O1-B2-O3-H19 -1°; O1-B2-C4-S5 140°; C7-C8-S9-C10 -99°; C8-S9-C10-N11 -68°; hydrogen bond O1-H···N11 1.82 Å, 0.00
2: H18-O1-B2-O3 180°; O1-B2-O3-H19 -175°; O1-B2-C4-S5 -167°; C7-C8-S9-C10 -79°; C8-S9-C10-N11 91°, 7.37
3: H18-O1-B2-O3 176°; O1-B2-O3-H19 -1°; O1-B2-C4-S5 -36°; C7-C8-S9-C10 -71°; C8-S9-C10-N11 75°, 7.60